# Conformers (calculated, gas phase, atoms numbered as in the SMILES, hydrogens last, from a machine-learned potential, ±0.004 eV)

## N[C@@H]1CCCC[C@H]1[C@@H](O)n1cccc1

{"conformer": "1", "shape": "H15-N1-C2-C3 49°; C6-C7-C8-O9 -174°; C7-C8-O9-H28 -37°; C7-C8-N10-C11 -64°; N1 on C2 equatorial; C8 on C7 equatorial; hydrogen bond O9-H···N1 1.83 Å", "energy_above_the_lowest_ev": 0.000}
{"conformer": "2", "shape": "H15-N1-C2-C3 169°; C6-C7-C8-O9 -173°; C7-C8-O9-H28 174°; C7-C8-N10-C11 110°; N1 on C2 equatorial; C8 on C7 equatorial; hydrogen bond N1-H···O9 2.09 Å", "energy_above_the_lowest_ev": 0.153}
{"conformer": "3", "shape": "H15-N1-C2-C3 -33°; C6-C7-C8-O9 -52°; C7-C8-O9-H28 -176°; C7-C8-N10-C11 -69°; N1 on C2 equatorial; C8 on C7 equatorial", "energy_above_the_lowest_ev": 0.161}
{"conformer": "4", "shape": "H15-N1-C2-C3 -59°; C6-C7-C8-O9 -174°; C7-C8-O9-H28 175°; C7-C8-N10-C11 111°; N1 on C2 axial; C8 on C7 axial", "energy_above_the_lowest_ev": 0.194}
{"conformer": "5", "shape": "H15-N1-C2-C3 54°; C6-C7-C8-O9 -58°; C7-C8-O9-H28 -53°; C7-C8-N10-C11 91°; N1 on C2 equatorial; C8 on C7 equatorial", "energy_above_the_lowest_ev": 0.231}

## C=C(C)C[C@@H](C(=O)O)c1ccc(C)cc1

{"conformer": "1", "shape": "C1-C2-C4-C5 5°; C2-C4-C5-C6 68°; C4-C5-C6-O7 39°; C5-C6-O8-H24 -177°; C4-C5-C9-C10 -65°", "energy_above_the_lowest_ev": 0.000}
{"conformer": "2", "shape": "C1-C2-C4-C5 118°; C2-C4-C5-C6 -180°; C4-C5-C6-O7 32°; C5-C6-O8-H24 -177°; C4-C5-C9-C10 -61°", "energy_above_the_lowest_ev": 0.007}
{"conformer": "3", "shape": "C1-C2-C4-C5 113°; C2-C4-C5-C6 178°; C4-C5-C6-O7 29°; C5-C6-O8-H24 -177°; C4-C5-C9-C10 113°", "energy_above_the_lowest_ev": 0.008}
{"conformer": "4", "shape": "C1-C2-C4-C5 118°; C2-C4-C5-C6 77°; C4-C5-C6-O7 38°; C5-C6-O8-H24 -176°; C4-C5-C9-C10 113°", "energy_above_the_lowest_ev": 0.022}
{"conformer": "5", "shape": "C1-C2-C4-C5 -5°; C2-C4-C5-C6 173°; C4-C5-C6-O7 28°; C5-C6-O8-H24 -176°; C4-C5-C9-C10 -49°", "energy_above_the_lowest_ev": 0.048}

## C=CC[C@@H]1CCC=C[C@@H]1C=C

{"conformer": "1", "shape": "C1-C2-C3-C4 -125°; C2-C3-C4-C5 -177°; C8-C9-C10-C11 -20°", "energy_above_the_lowest_ev": 0.000}
{"conformer": "2", "shape": "C1-C2-C3-C4 119°; C2-C3-C4-C5 -68°; C8-C9-C10-C11 116°", "energy_above_the_lowest_ev": 0.015}
{"conformer": "3", "shape": "C1-C2-C3-C4 -113°; C2-C3-C4-C5 -68°; C8-C9-C10-C11 116°", "energy_above_the_lowest_ev": 0.043}
{"conformer": "4", "shape": "C1-C2-C3-C4 123°; C2-C3-C4-C5 -58°; C8-C9-C10-C11 -11°", "energy_above_the_lowest_ev": 0.049}
{"conformer": "5", "shape": "C1-C2-C3-C4 -8°; C2-C3-C4-C5 -72°; C8-C9-C10-C11 115°", "energy_above_the_lowest_ev": 0.060}